Conformers, computed (isolated molecules, atoms numbered as in the SMILES, hydrogens last, ±0.1 kcal/mol)

CC(C)(CCCCc1ccccc1)n1ccnn1

conformer,shape,ΔE (kcal/mol)
1,C1-C2-C4-C5 173°; C2-C4-C5-C6 -178°; C4-C5-C6-C7 -63°; C5-C6-C7-C8 -55°; C6-C7-C8-C9 114°,0.00
2,C1-C2-C4-C5 60°; C2-C4-C5-C6 172°; C4-C5-C6-C7 62°; C5-C6-C7-C8 56°; C6-C7-C8-C9 68°,0.00
3,C1-C2-C4-C5 179°; C2-C4-C5-C6 -83°; C4-C5-C6-C7 176°; C5-C6-C7-C8 -65°; C6-C7-C8-C9 107°,0.02
4,C1-C2-C4-C5 53°; C2-C4-C5-C6 78°; C4-C5-C6-C7 -168°; C5-C6-C7-C8 68°; C6-C7-C8-C9 -105°,0.07
5,C1-C2-C4-C5 62°; C2-C4-C5-C6 176°; C4-C5-C6-C7 -180°; C5-C6-C7-C8 -178°; C6-C7-C8-C9 91°,0.32

CC(C)(CCCO)[C@@]12CS[C@@H]1O[C@H](N[C@@H](CN)c1cc[nH]c1O)C2

conformer,shape,ΔE (kcal/mol)
1,C1-C2-C4-C5 -146°; C2-C4-C5-C6 -173°; C4-C5-C6-O7 -177°; C5-C6-O7-H37 -179°; C1-C2-C8-C9 -168°; hydrogen bond O23-H···N17 1.71 Å,0.00
2,C1-C2-C4-C5 54°; C2-C4-C5-C6 174°; C4-C5-C6-O7 -63°; C5-C6-O7-H37 -68°; C1-C2-C8-C9 -176°; hydrogen bond O23-H···O12 1.78 Å,1.02
3,C1-C2-C4-C5 -173°; C2-C4-C5-C6 -178°; C4-C5-C6-O7 -63°; C5-C6-O7-H37 -69°; C1-C2-C8-C9 -165°; hydrogen bond O23-H···N14 1.98 Å,1.96
4,C1-C2-C4-C5 60°; C2-C4-C5-C6 -177°; C4-C5-C6-O7 63°; C5-C6-O7-H37 180°; C1-C2-C8-C9 -174°; hydrogen bond O23-H···N14 1.93 Å,3.67
5,C1-C2-C4-C5 177°; C2-C4-C5-C6 170°; C4-C5-C6-O7 -65°; C5-C6-O7-H37 -180°; C1-C2-C8-C9 -59°; hydrogen bond O23-H···N14 1.98 Å,5.54

CC(C)(CCCO)[C@@]12CS[C@@H]1O[C@H](N[C@H](CN)c1cc[nH]c1O)C2

conformer,shape,ΔE (kcal/mol)
1,C1-C2-C4-C5 -172°; C2-C4-C5-C6 -176°; C4-C5-C6-O7 -64°; C5-C6-O7-H37 179°; C1-C2-C8-C9 -164°; hydrogen bond N14-H···N17 2.28 Å; hydrogen bond O23-H···N14 1.93 Å,0.00
2,C1-C2-C4-C5 53°; C2-C4-C5-C6 174°; C4-C5-C6-O7 59°; C5-C6-O7-H37 67°; C1-C2-C8-C9 -58°; hydrogen bond O23-H···N14 1.91 Å,2.53
3,C1-C2-C4-C5 174°; C2-C4-C5-C6 174°; C4-C5-C6-O7 -62°; C5-C6-O7-H37 -67°; C1-C2-C8-C9 61°; hydrogen bond O23-H···O12 1.88 Å,4.69
4,C1-C2-C4-C5 176°; C2-C4-C5-C6 -166°; C4-C5-C6-O7 -65°; C5-C6-O7-H37 65°; C1-C2-C8-C9 -45°; hydrogen bond O23-H···N14 1.97 Å,7.09
5,C1-C2-C4-C5 -171°; C2-C4-C5-C6 -174°; C4-C5-C6-O7 65°; C5-C6-O7-H37 -180°; C1-C2-C8-C9 -166°; hydrogen bond N17-H···O12 2.23 Å; hydrogen bond O23-H···N14 1.97 Å,7.22

CC(C)(CCCO)C1CCCC1

conformer,shape,ΔE (kcal/mol)
1,C1-C2-C4-C5 -179°; C2-C4-C5-C6 -180°; C4-C5-C6-O7 -65°; C5-C6-O7-H25 178°; C1-C2-C8-C9 -55°,0.00
2,C1-C2-C4-C5 -179°; C2-C4-C5-C6 -177°; C4-C5-C6-O7 -66°; C5-C6-O7-H25 65°; C1-C2-C8-C9 -56°,0.08
3,C1-C2-C4-C5 63°; C2-C4-C5-C6 -178°; C4-C5-C6-O7 179°; C5-C6-O7-H25 -179°; C1-C2-C8-C9 64°,0.21
4,C1-C2-C4-C5 -65°; C2-C4-C5-C6 177°; C4-C5-C6-O7 -64°; C5-C6-O7-H25 179°; C1-C2-C8-C9 177°,0.24
5,C1-C2-C4-C5 -64°; C2-C4-C5-C6 179°; C4-C5-C6-O7 -66°; C5-C6-O7-H25 67°; C1-C2-C8-C9 178°,0.32

CC(C)(CCCO)[C@@H]1CCSC1

conformer,shape,ΔE (kcal/mol)
1,C1-C2-C4-C5 -178°; C2-C4-C5-C6 -178°; C4-C5-C6-O7 -64°; C5-C6-O7-H25 179°; C1-C2-C8-C9 61°,0.00
2,C1-C2-C4-C5 -61°; C2-C4-C5-C6 -177°; C4-C5-C6-O7 63°; C5-C6-O7-H25 69°; C1-C2-C8-C9 -65°,0.13
3,C1-C2-C4-C5 -62°; C2-C4-C5-C6 179°; C4-C5-C6-O7 -179°; C5-C6-O7-H25 -179°; C1-C2-C8-C9 -65°,0.25
4,C1-C2-C4-C5 66°; C2-C4-C5-C6 -174°; C4-C5-C6-O7 65°; C5-C6-O7-H25 -178°; C1-C2-C8-C9 -180°,0.26
5,C1-C2-C4-C5 178°; C2-C4-C5-C6 177°; C4-C5-C6-O7 -64°; C5-C6-O7-H25 -70°; C1-C2-C8-C9 57°,0.52

CC(C)(CCCO)Cc1ccc(Cl)cc1/N=C/C(=O)c1nnno1

conformer,shape,ΔE (kcal/mol)
1,C1-C2-C4-C5 -167°; C2-C4-C5-C6 179°; C4-C5-C6-O7 63°; C5-C6-O7-H37 171°; C1-C2-C8-C9 -50°,0.00
2,C1-C2-C4-C5 53°; C2-C4-C5-C6 174°; C4-C5-C6-O7 54°; C5-C6-O7-H37 173°; C1-C2-C8-C9 178°,1.56
3,C1-C2-C4-C5 63°; C2-C4-C5-C6 -177°; C4-C5-C6-O7 -60°; C5-C6-O7-H37 -66°; C1-C2-C8-C9 -178°,3.81
4,C1-C2-C4-C5 -56°; C2-C4-C5-C6 98°; C4-C5-C6-O7 61°; C5-C6-O7-H37 65°; C1-C2-C8-C9 -178°,5.80
5,C1-C2-C4-C5 169°; C2-C4-C5-C6 56°; C4-C5-C6-O7 -80°; C5-C6-O7-H37 -35°; C1-C2-C8-C9 -77°; hydrogen bond O7-H···N16 2.05 Å,6.41